## Computed isomers (gas phase, 298.15 K, ±0.2 kcal/mol)

### C9H13ClF3NO2Si

isomer	relative enthalpy (kcal/mol)
N#CC[Si@@](CCl)(COC(F)(F)F)[C@@H]1CCOC1	0.0
N#CC[Si@@](CCl)(COC(F)(F)F)[C@H]1CCOC1	0.1

### C6H9FO

isomer	relative enthalpy (kcal/mol)
C/C(=C\CF)[C@@H]1CO1	0.0
C/C(=C/CF)[C@@H]1CO1	0.4